Computed tautomeric equilibria (gas phase, 298.15 K, ±1.5 kJ/mol)

| tautomer A | tautomer B | ΔH (A to B) (kJ/mol) | ΔG (A to B) (kJ/mol) | B at equilibrium (%) |
| --- | --- | --- | --- | --- |
| OC(=CC1CO1)C[SiH3] | O=C(C[SiH3])CC1CO1 | -29 | -31 | >99 |
| OC(=C[SiH3])CC1CO1 | O=C(C[SiH3])CC1CO1 | -34 | -36 | >99 |